Calculated geometry (isolated molecules, Å, at the energy minimum)

**CC(=O)NCN(C)C(=O)CS, C6H12N2O2S**

Rotational constants (GHz): 2.138, 0.464, 0.429

23
CC(=O)NCN(C)C(=O)CS
C -3.15 -0.17 1.53
C -1.66 0.02 1.66
O -1.17 1.02 2.16
N -0.89 -1.00 1.17
C 0.53 -0.82 1.06
N 0.94 0.03 -0.04
C 1.39 1.39 0.21
C 0.73 -0.48 -1.28
O 0.26 -1.60 -1.45
C 1.13 0.35 -2.47
S 2.92 0.22 -2.80
H -3.63 0.25 2.40
H -3.50 0.38 0.65
H -3.43 -1.22 1.41
H -1.31 -1.67 0.55
H 0.89 -0.37 1.98
H 0.98 -1.81 0.93
H 1.68 1.46 1.25
H 0.60 2.12 0.04
H 2.25 1.62 -0.41
H 0.57 -0.00 -3.33
H 0.94 1.41 -2.33
H 2.93 -1.12 -2.88

**CC(=O)NCN(C)C(=O)Cc1ccc(Cl)cc1, C12H15ClN2O2**

Rotational constants (GHz): 0.593, 0.258, 0.215

32
CC(=O)NCN(C)C(=O)Cc1ccc(Cl)cc1
C 1.21 -0.83 -3.33
C 0.67 -1.67 -2.20
O -0.43 -2.19 -2.24
N 1.52 -1.86 -1.15
C 1.09 -2.55 0.04
N 0.32 -1.71 0.95
C -1.13 -1.76 0.88
C 1.03 -0.70 1.52
O 2.23 -0.58 1.34
C 0.28 0.32 2.36
C -0.36 1.36 1.46
C -1.73 1.63 1.51
C -2.30 2.58 0.68
C -1.50 3.27 -0.22
Cl -2.21 4.46 -1.26
C -0.14 3.02 -0.29
C 0.43 2.07 0.55
H 0.43 -0.14 -3.65
H 2.10 -0.28 -3.06
H 1.44 -1.48 -4.17
H 2.32 -1.26 -1.05
H 1.97 -2.91 0.56
H 0.45 -3.38 -0.26
H -1.51 -1.21 0.02
H -1.43 -2.80 0.77
H -1.57 -1.38 1.79
H 1.03 0.79 3.00
H -0.48 -0.14 2.99
H -2.35 1.09 2.21
H -3.36 2.79 0.73
H 0.47 3.57 -0.99
H 1.49 1.87 0.50